Enthalpies of homolysis, computed (gas phase, 298.15 K, from a machine-learned potential, ±0.5 kcal/mol):

**O=C1CCCC1B(O)O**

bond  radicals formed                          enthalpy of homolysis (kcal/mol)
C-H   O=C1CCC[C]1B(O)O + hydrogen atom ([H])   86.8
C-H   O=C1[CH]CCC1B(O)O + hydrogen atom ([H])  91.6
C-H   O=C1CC[CH]C1B(O)O + hydrogen atom ([H])  98.5
C-H   O=C1C[CH]CC1B(O)O + hydrogen atom ([H])  98.7
C-B   O=C1[CH]CCC1 + O[B]O                     99.4
O-H   [O]B(O)C1CCCC1=O + hydrogen atom ([H])   115.9
B-O   O=C1CCCC1[B]O + hydroxyl radical ([OH])  150.3

**O=C1CCCC1C(F)(F)F**

bond  radicals formed                             enthalpy of homolysis (kcal/mol)
C-C   O=C1[CH]CCC1 + F[C](F)F                     89.5
C-H   O=C1[CH]CCC1C(F)(F)F + hydrogen atom ([H])  91.2
C-H   O=C1CCC[C]1C(F)(F)F + hydrogen atom ([H])   94.3
C-H   O=C1C[CH]CC1C(F)(F)F + hydrogen atom ([H])  99.0
C-H   O=C1CC[CH]C1C(F)(F)F + hydrogen atom ([H])  99.1
C-F   O=C1CCCC1[C](F)F + fluorine atom ([F])      126.4

**O=C1CCCC1C1CCC1**

bond  radicals formed                           enthalpy of homolysis (kcal/mol)
C-C   O=C1[CH]CCC1 + [CH]1CCC1                  82.2
C-H   O=C1CCC[C]1C1CCC1 + hydrogen atom ([H])   86.9
C-H   O=C1[CH]CCC1C1CCC1 + hydrogen atom ([H])  91.5
C-H   O=C1CCCC1[C]1CCC1 + hydrogen atom ([H])   97.7
C-H   O=C1C[CH]CC1C1CCC1 + hydrogen atom ([H])  98.5
C-H   O=C1CC[CH]C1C1CCC1 + hydrogen atom ([H])  98.8
C-H   O=C1CCCC1C1C[CH]C1 + hydrogen atom ([H])  100.1
C-H   O=C1CCCC1C1[CH]CC1 + hydrogen atom ([H])  100.5

**O=C1CCCC1CCl**

bond  radicals formed                        enthalpy of homolysis (kcal/mol)
C-C   O=C1[CH]CCC1 + [CH2]Cl                 80.4
C-Cl  [CH2]C1CCCC1=O + chlorine atom ([Cl])  84.7
C-H   O=C1CCC[C]1CCl + hydrogen atom ([H])   88.8
C-H   O=C1[CH]CCC1CCl + hydrogen atom ([H])  91.4
C-H   O=C1CCCC1[CH]Cl + hydrogen atom ([H])  98.0
C-H   O=C1C[CH]CC1CCl + hydrogen atom ([H])  98.6
C-H   O=C1CC[CH]C1CCl + hydrogen atom ([H])  99.5

**O=C1CCCC1CF**

bond  radicals formed                       enthalpy of homolysis (kcal/mol)
C-C   O=C1[CH]CCC1 + [CH2]F                 83.5
C-H   O=C1CCC[C]1CF + hydrogen atom ([H])   90.0
C-H   O=C1[CH]CCC1CF + hydrogen atom ([H])  91.7
C-H   O=C1C[CH]CC1CF + hydrogen atom ([H])  98.7
C-H   O=C1CC[CH]C1CF + hydrogen atom ([H])  99.1
C-H   O=C1CCCC1[CH]F + hydrogen atom ([H])  100.1
C-F   [CH2]C1CCCC1=O + fluorine atom ([F])  112.6

**O=C1CCCC1Cc1ccccc1**

bond  radicals formed                                enthalpy of homolysis (kcal/mol)
C-C   O=C1[CH]CCC1 + benzyl radical ([CH2]c1ccccc1)  70.2
C-H   O=C1CCC[C]1Cc1ccccc1 + hydrogen atom ([H])     87.6
C-H   O=C1CCCC1[CH]c1ccccc1 + hydrogen atom ([H])    89.1
C-H   O=C1[CH]CCC1Cc1ccccc1 + hydrogen atom ([H])    91.4
C-H   O=C1CC[CH]C1Cc1ccccc1 + hydrogen atom ([H])    98.5
C-H   O=C1C[CH]CC1Cc1ccccc1 + hydrogen atom ([H])    98.8
C-C   [CH2]C1CCCC1=O + phenyl radical ([c]1ccccc1)   103.6
C-H   O=C1CCCC1Cc1[c]cccc1 + hydrogen atom ([H])     112.2
C-H   O=C1CCCC1Cc1c[c]ccc1 + hydrogen atom ([H])     112.4
C-H   O=C1CCCC1Cc1cc[c]cc1 + hydrogen atom ([H])     112.8